Calculated conformers (isolated molecules, atoms numbered as in the SMILES, hydrogens last, from a machine-learned potential, ±0.4 kJ/mol)

**CC(=O)c1cnc(C(=O)O)nc1**

conformer: shape, relative energy (kJ/mol)
1: C1-C2-C4-C5 180°; N6-C7-C8-O9 180°; C7-C8-O10-H17 0°; hydrogen bond O10-H···N6 1.98 Å, 0.0
2: C1-C2-C4-C5 -180°; N6-C7-C8-O9 -1°; C7-C8-O10-H17 0°; hydrogen bond O10-H···N11 1.99 Å, 1.9
3: C1-C2-C4-C5 -1°; N6-C7-C8-O9 0°; C7-C8-O10-H17 180°, 10.3
4: C1-C2-C4-C5 -180°; N6-C7-C8-O9 0°; C7-C8-O10-H17 180°, 10.6

**COC/N=C/C=C/CC(=O)O**

1: C1-O2-C3-N4 -83°; O2-C3-N4-C5 -8°; N4-C5-C6-C7 -179°; C6-C7-C8-C9 -131°; C7-C8-C9-O10 -14°, 0.0
2: C1-O2-C3-N4 -83°; O2-C3-N4-C5 -9°; N4-C5-C6-C7 -180°; C6-C7-C8-C9 132°; C7-C8-C9-O10 11°, 0.6
3: C1-O2-C3-N4 179°; O2-C3-N4-C5 0°; N4-C5-C6-C7 -180°; C6-C7-C8-C9 132°; C7-C8-C9-O10 15°, 0.9
4: C1-O2-C3-N4 179°; O2-C3-N4-C5 0°; N4-C5-C6-C7 -180°; C6-C7-C8-C9 120°; C7-C8-C9-O10 -127°, 2.7
5: C1-O2-C3-N4 -68°; O2-C3-N4-C5 -129°; N4-C5-C6-C7 -179°; C6-C7-C8-C9 134°; C7-C8-C9-O10 16°, 4.0

**COC/N=C/C=C\CC(=O)O**

1: C1-O2-C3-N4 84°; O2-C3-N4-C5 10°; N4-C5-C6-C7 -30°; C6-C7-C8-C9 94°; C7-C8-C9-O10 104°; hydrogen bond O11-H···N4 1.78 Å, 0.0
2: C1-O2-C3-N4 74°; O2-C3-N4-C5 121°; N4-C5-C6-C7 -31°; C6-C7-C8-C9 94°; C7-C8-C9-O10 105°; hydrogen bond O11-H···N4 1.76 Å, 2.5
3: C1-O2-C3-N4 -179°; O2-C3-N4-C5 0°; N4-C5-C6-C7 180°; C6-C7-C8-C9 -136°; C7-C8-C9-O10 -10°, 9.1
4: C1-O2-C3-N4 -69°; O2-C3-N4-C5 -129°; N4-C5-C6-C7 -179°; C6-C7-C8-C9 -141°; C7-C8-C9-O10 -15°, 13.6